Bond dissociation enthalpies, calculated (gas phase, 298.15 K, some bonds left out, machine-learned potential, ±0.5 kcal/mol)

NCn1ccc(=O)cc1

bond: radicals formed | bond dissociation enthalpy (kcal/mol)
C-H: NCn1c[c]c(=O)cc1 + hydrogen atom ([H]) | 115.7
C-H: NCn1[c]cc(=O)cc1 + hydrogen atom ([H]) | 111.3
N-H: [NH]Cn1ccc(=O)cc1 + hydrogen atom ([H]) | 103.1
C-H: N[CH]n1ccc(=O)cc1 + hydrogen atom ([H]) | 92.3
C-N: amino radical ([NH2]) + [CH2]n1ccc(=O)cc1 | 81.9
C-N: [CH2]N + O=C1C=C[N]C=C1 | 72.0

CS(=O)(=O)c1cc(C(=O)O)[nH]n1

C-H: CS(=O)(=O)c1[c]c(C(=O)O)[nH]n1 + hydrogen atom ([H]) | 123.8
N-H: CS(=O)(=O)C1=N[N]C(C(=O)O)=C1 + hydrogen atom ([H]) | 115.1
C-C: CS(=O)(=O)c1c[c][nH]n1 + O=[C]O | 113.5
O-H: CS(=O)(=O)c1cc(C([O])=O)[nH]n1 + hydrogen atom ([H]) | 113.2
C-O: CS(=O)(=O)c1cc([C]=O)[nH]n1 + hydroxyl radical ([OH]) | 111.3
C-H: [CH2]S(=O)(=O)c1cc(C(=O)O)[nH]n1 + hydrogen atom ([H]) | 104.9
C-S: C[S](=O)=O + O=C(O)c1c[c]n[nH]1 | 84.4
C-S: methyl radical ([CH3]) + O=C(O)c1cc([S](=O)=O)n[nH]1 | 73.6

CS(=O)(=O)C(O)CC(F)(F)F

C-F: CS(=O)(=O)C(O)C[C](F)F + fluorine atom ([F]) | 126.6
C-H: [CH2]S(=O)(=O)C(O)CC(F)(F)F + hydrogen atom ([H]) | 104.9
C-H: CS(=O)(=O)C(O)[CH]C(F)(F)F + hydrogen atom ([H]) | 102.9
C-C: [CH2]C(O)S(C)(=O)=O + F[C](F)F | 97.5
C-O: CS(=O)(=O)[CH]CC(F)(F)F + hydroxyl radical ([OH]) | 95.7
C-H: CS(=O)(=O)[C](O)CC(F)(F)F + hydrogen atom ([H]) | 91.4
C-C: CS(=O)(=O)[CH]O + [CH2]C(F)(F)F | 85.9
C-S: methyl radical ([CH3]) + O=[S](=O)C(O)CC(F)(F)F | 72.1
C-S: C[S](=O)=O + O[CH]CC(F)(F)F | 66.6